# Isomers (computed, gas phase, 298.15 K)

## C6H11BrO3 (±1.9 kJ/mol)

| isomer | ΔH relative to the lowest isomer listed (kJ/mol) |
| --- | --- |
| COC[C@@H](Br)COC(C)=O | 81.3 |
| COC[C@@H](Br)CCC(=O)O | 44.8 |
| COC(=O)C[C@@H](Br)CCO | 44.7 |
| CC(=O)O[C@@H](Br)CCCO | 39.1 |
| CC(C)COC(=O)[C@@H](O)Br | 32.3 |
| O=C(O)CC[C@@H](Br)CCO | 0.0 |

## C9H14O (±0.8 kJ/mol)

| isomer | ΔH relative to the lowest isomer listed (kJ/mol) |
| --- | --- |
| C=CC[C@@H]1C=CCC[C@@H]1O | 5.2 |
| C=CC[C@@H]1C=CCC[C@H]1O | 0.0 |

## C14H19N2OP (±3 kJ/mol)

| isomer | ΔH relative to the lowest isomer listed (kJ/mol) |
| --- | --- |
| CCc1ccc(P(C)C)c(/C(C)=N\OC#N)c1C | 183.1 |
| CN(C)c1ccc2ncc([C@@H](O)P(C)C)cc2c1 | 0.0 |

## C7H12O5 (±0.9 kJ/mol)

| isomer | ΔH relative to the lowest isomer listed (kJ/mol) |
| --- | --- |
| COC(=O)[C@@H](O)[C@@H](O)CC(C)=O | 3.4 |
| COC(=O)[C@@H](O)[C@H](O)CC(C)=O | 0.0 |

## C8H16O2S (±0.9 kJ/mol)

| isomer | ΔH relative to the lowest isomer listed (kJ/mol) |
| --- | --- |
| CCO[C@@H]1CC[C@@H](S)[C@H]1CO | 10.0 |
| CCO[C@@H]1CC[C@H](S)[C@H]1CO | 6.5 |
| CCO[C@@H]1CC[C@H](S)[C@@H]1CO | 6.4 |
| CCO[C@@H]1CC[C@@H](S)[C@@H]1CO | 0.0 |

## C12H25BN2O3Si (±1.2 kJ/mol)

| isomer | ΔH relative to the lowest isomer listed (kJ/mol) |
| --- | --- |
| CC(=O)N/C=C/[C@@H]1CCCN[C@]1(B(O)O)[Si](C)(C)C | 20.6 |
| CC(=O)N/C=C\[C@@H]1CCCN[C@@]1(B(O)O)[Si](C)(C)C | 13.9 |
| CC(=O)N/C=C/[C@@H]1CCCN[C@@]1(B(O)O)[Si](C)(C)C | 12.4 |
| CC(=O)N/C=C\[C@@H]1CCCN[C@]1(B(O)O)[Si](C)(C)C | 0.0 |

## C10H10OS (±2 kJ/mol)

| isomer | ΔH relative to the lowest isomer listed (kJ/mol) |
| --- | --- |
| COc1ccc(C#CCS)cc1 | 95.0 |
| C=C/C=C(\C)C(=O)c1cccs1 | 0.0 |

## C10H17FN2O (±1 kJ/mol)

| isomer | ΔH relative to the lowest isomer listed (kJ/mol) |
| --- | --- |
| O/N=C\[C@@]1(F)CC[C@@H]2CCCN[C@@H]2C1 | 12.7 |
| O/N=C/[C@@]1(F)CC[C@H]2CCCN[C@H]2C1 | 11.8 |
| O/N=C/[C@@]1(F)CC[C@@H]2CCCN[C@H]2C1 | 0.3 |
| O/N=C/[C@@]1(F)CC[C@H]2CCCN[C@@H]2C1 | 0.0 |